## Calculated bonds broken and formed (gas phase, 298.15 K, bond dissociation enthalpies in kcal/mol, machine-learned potential, ±0.5 kcal/mol)

CC[SiH2]OCC=O + C → C[SiH2]OCC=O + CC
Broken: Si-C in CC[SiH2]OCC=O 88.0, C-H in C 104.7
Formed: Si-C in C[SiH2]OCC=O 92.2, C-H in CC 101.0
ΔH = 192.7 - 193.2 = -0.5 kcal/mol